Reaction enthalpies from bond strengths (calculated, gas phase, 298.15 K, bond dissociation enthalpies in kJ/mol, from a machine-learned potential, ±1.8 kJ/mol):

COC(=O)C(C)=N + S (hydrogen sulfide) -> CC(=N)S + COC=O (methyl formate)
Broken: C-C in COC(=O)C(C)=N 374.4, S-H in S (hydrogen sulfide) 380.5
Formed: C-S in CC(=N)S 316.8, C-H in COC=O (methyl formate) 415.9
ΔH = 754.9 - 732.7 = 22.2 kJ/mol

COC(C)=N + [H][H] (hydrogen) -> COC=N + C (methane)
Broken: C-C in COC(C)=N 398.8, H-H in [H][H] (hydrogen) 435.4
Formed: C-H in COC=N 424.7, C-H in C (methane) 438.0
ΔH = 834.2 - 862.7 = -28.5 kJ/mol